## Enthalpies of homolysis (calculated, isolated molecules, 298.15 K, from a machine-learned potential, ±2 kJ/mol)

### CCC1(B(O)O)CCC1

bond: radicals formed; enthalpy of homolysis (kJ/mol)
- B-O: CCC1([B]O)CCC1 + hydroxyl radical, [OH]; 618
- O-H: CCC1(B([O])O)CCC1 + hydrogen atom, [H]; 470
- C-H: [CH2]CC1(B(O)O)CCC1 + hydrogen atom, [H]; 419
- C-B: CC[C]1CCC1 + O[B]O; 416
- C-H: CCC1(B(O)O)C[CH]C1 + hydrogen atom, [H]; 414
- C-H: CCC1(B(O)O)[CH]CC1 + hydrogen atom, [H]; 414
- C-H: C[CH]C1(B(O)O)CCC1 + hydrogen atom, [H]; 406
- C-C: methyl radical, [CH3] + [CH2]C1(B(O)O)CCC1; 368
- C-C: ethyl radical, [CH2]C + OB(O)[C]1CCC1; 338

### CCC1(C#N)NCC1C

- C-C: CC[C]1NCC1C + [C]#N; 484
- C-H: [CH2]CC1(C#N)NCC1C + hydrogen atom, [H]; 427
- C-H: [CH2]C1CNC1(C#N)CC + hydrogen atom, [H]; 422
- C-H: CCC1(C#N)NC[C]1C + hydrogen atom, [H]; 419
- C-H: C[CH]C1(C#N)NCC1C + hydrogen atom, [H]; 416
- N-H: CCC1(C#N)[N]CC1C + hydrogen atom, [H]; 407
- C-H: CCC1(C#N)N[CH]C1C + hydrogen atom, [H]; 400
- C-C: CCC1(C#N)[CH]CN1 + methyl radical, [CH3]; 393
- C-C: methyl radical, [CH3] + [CH2]C1(C#N)NCC1C; 380
- C-C: ethyl radical, [CH2]C + CC1CN[C]1C#N; 326